Geometry, computed (gas phase, Å, at the energy minimum)

C=COC(=O)CCCO, C6H10O3:

19
C6H10O3
H 1.372 -0.684 -1.384
C -1.852 -1.800 -0.833
H 2.002 3.741 0.219
C -0.337 -1.925 -0.890
H 0.027 -2.452 -0.006
H -1.804 -1.026 0.949
H -0.164 0.099 -1.666
H -0.079 -2.535 -1.756
C 1.165 2.142 1.294
C 1.703 3.347 1.178
H 0.847 1.682 2.216
H -2.296 -2.785 -0.664
H 1.843 3.947 2.061
C 0.360 -0.577 -0.990
O 0.970 1.373 0.162
C 0.499 0.115 0.338
H -2.227 -1.426 -1.786
O 0.269 -0.365 1.418
O -2.298 -0.871 0.139

Rotational constants (GHz): 3.923, 0.800, 0.755

COC(=O)[C@H]1CCC[C@@H](C(N)=O)O1, C8H13NO4:

26
C8H13NO4
C -0.525 1.164 0.856
H 1.254 -1.083 -2.444
H 0.222 1.872 0.491
H -2.594 0.690 0.520
H -0.927 1.619 -1.867
H 2.158 -0.422 4.442
H -0.675 1.346 1.920
C 1.362 -0.420 1.330
H -0.679 -0.969 1.105
C -0.730 -0.868 -2.885
C 0.018 -0.248 0.657
O 1.213 -0.377 2.663
C -1.010 -0.471 -1.445
C -1.824 1.325 0.074
C -1.615 0.923 -1.380
H -1.725 -1.201 -1.046
O 2.415 -0.555 0.771
H 2.914 -1.445 3.188
H -2.180 2.353 0.140
O -1.641 -0.925 -3.691
N 0.562 -1.119 -3.172
H 3.115 0.314 3.126
O 0.201 -0.541 -0.707
C 2.437 -0.491 3.398
H 0.801 -1.397 -4.105
H -2.547 0.925 -1.941

Rotational constants (GHz): 1.582, 0.455, 0.371

CC(C)[C@H]1CCN[C@H]2CSC[C@H]3O[C@@]321, C11H19NOS:

33
C11H19NOS
C -0.862 -2.461 0.521
C -1.234 1.770 0.801
H -1.710 1.941 1.763
H 1.095 -1.639 0.215
H -0.205 3.686 0.976
N -1.005 -1.817 1.825
H -1.823 -2.168 2.300
H 2.541 1.311 -1.643
H -0.405 -0.131 -3.466
H 0.611 2.542 -0.123
C -0.406 -0.339 -0.724
C -1.111 0.355 0.454
C 0.369 0.153 2.300
H 1.136 -0.380 1.744
H -1.807 0.001 2.461
C 0.544 0.483 -1.610
H 0.348 -2.283 -1.231
H 2.475 -0.366 -1.130
C 0.590 -0.096 -3.023
S 0.797 1.959 2.274
C -1.028 -0.363 1.794
C 0.151 -1.710 -0.324
H 0.486 -0.112 3.350
H 1.995 0.911 -0.016
H -0.539 -3.490 0.681
C -0.020 2.638 0.750
O -2.200 1.179 -0.074
H -1.811 -2.494 -0.031
H -1.268 -0.567 -1.362
H 0.109 1.480 -1.701
C 1.963 0.594 -1.058
H 1.001 -1.106 -3.027
H 1.225 0.516 -3.664

Rotational constants (GHz): 0.755, 0.625, 0.482

CC(C)[C@H]1CCN[C@H]2CSC[C@@H]3O[C@]231, C11H19NOS:

33
C11H19NOS
H -3.234 -1.629 1.349
H 0.372 1.806 -0.207
C -2.835 -0.488 -1.423
C -1.472 0.180 -1.363
H 1.593 -0.910 -0.832
H 2.379 0.644 -1.084
C -1.280 -0.859 1.025
H -1.986 -2.866 1.203
H 1.310 -0.221 -3.178
C -0.836 0.121 0.020
O -1.730 0.504 1.077
H -0.590 -1.092 1.828
C 1.407 0.145 -1.049
H -0.537 -1.361 -2.274
H 1.477 -1.427 1.534
C 2.124 1.973 1.589
C 1.222 0.752 1.443
C 0.711 0.250 -2.399
H 1.554 2.898 1.506
H 0.427 0.840 2.186
C 0.545 0.755 0.060
C 2.033 -0.511 1.733
C -2.334 -1.915 0.803
S -2.745 -2.220 -0.928
H 2.625 1.970 2.557
H -3.190 -0.474 -2.451
N -0.614 -0.358 -2.410
H 2.898 1.981 0.819
H 0.596 1.302 -2.673
H 2.939 -0.540 1.127
H 2.338 -0.525 2.779
H -1.615 1.245 -1.583
H -3.552 0.027 -0.786

Rotational constants (GHz): 1.038, 0.479, 0.395